A distorted molecule, computed positions (Å) and forces (eV/Å, ±0.009). Atoms in the order of the SMILES, hydrogens last

O=C(/C=C/S)Cc1ccco1

Energy above the relaxed shape: 0.471 eV

| atom | x (Å) | y (Å) | z (Å) | Fx (eV/Å) | Fy (eV/Å) | Fz (eV/Å) |
| --- | --- | --- | --- | --- | --- | --- |
| O1 | -1.477 | 1.926 | 1.670 | -0.880 | 2.113 | 1.699 |
| C2 | -1.118 | 1.053 | 0.967 | 1.022 | -2.081 | -2.564 |
| C3 | -0.689 | -0.278 | 1.438 | -1.022 | 1.308 | 2.987 |
| C4 | -0.779 | -0.493 | 2.773 | 0.179 | -0.186 | 0.688 |
| S5 | -0.367 | -1.980 | 3.671 | 0.138 | 0.174 | -1.819 |
| C6 | -1.078 | 1.223 | -0.572 | 0.517 | 0.900 | 0.798 |
| C7 | 0.066 | 0.552 | -1.211 | -0.324 | 1.055 | 1.050 |
| C8 | 0.193 | -0.384 | -2.131 | -1.324 | -1.749 | -2.015 |
| C9 | 1.585 | -0.601 | -2.289 | 0.423 | -2.739 | -2.823 |
| C10 | 2.191 | 0.214 | -1.457 | 2.102 | 0.360 | 0.498 |
| O11 | 1.302 | 0.917 | -0.793 | -0.757 | 1.822 | 1.799 |
| H12 | -0.443 | -1.035 | 0.793 | 0.703 | -1.506 | -1.559 |
| H13 | -1.112 | 0.318 | 3.464 | 0.312 | -0.676 | -0.803 |
| H14 | 0.039 | -2.701 | 2.543 | -0.380 | 0.624 | 1.143 |
| H15 | -1.995 | 0.833 | -0.964 | -0.561 | -0.230 | -0.318 |
| H16 | -1.043 | 2.305 | -0.744 | -0.133 | -0.221 | -0.062 |
| H17 | -0.636 | -0.846 | -2.696 | 0.744 | 0.280 | 0.514 |
| H18 | 2.088 | -1.302 | -2.993 | -0.618 | 0.739 | 0.776 |
| H19 | 3.230 | 0.397 | -1.238 | -0.141 | 0.015 | 0.012 |